Computed bond lengths and angles (isolated molecules, atoms numbered as in the SMILES, hydrogens last):

C=C(/C=C/CC#N)CCl

bond	length (Å)
C1=C2	1.341
C2-C3	1.461
C3=C4	1.336
C4-C5	1.504
C5-C6	1.462
C6#N7	1.156
C2-C8	1.495
C8-Cl9	1.797
C1-H10	1.081
C1-H11	1.081
C3-H12	1.085
C4-H13	1.082
C5-H14	1.091
C5-H15	1.091
C8-H16	1.087
C8-H17	1.084

angle	value (degrees)
C1-C2-C3	120.4
C1-C2-C8	119.7
C3-C2-C8	119.9
C2-C3-C4	125.1
C3-C4-C5	124.7
C4-C5-C6	113.3
C5-C6-N7	178.8
C2-C8-Cl9	112.0

C=C(/C=C\CC#N)CCl

bond	length (Å)
C1=C2	1.338
C2-C3	1.471
C3=C4	1.336
C4-C5	1.505
C5-C6	1.465
C6#N7	1.156
C2-C8	1.495
C8-Cl9	1.795
C1-H10	1.081
C1-H11	1.081
C3-H12	1.085
C4-H13	1.082
C5-H14	1.089
C5-H15	1.090
C8-H16	1.085
C8-H17	1.087

angle	value (degrees)
C1-C2-C3	123.2
C1-C2-C8	120.5
C3-C2-C8	116.3
C2-C3-C4	126.2
C3-C4-C5	124.9
C4-C5-C6	112.0
C5-C6-N7	178.5
C2-C8-Cl9	110.7

C=C(/C=C\CC#N)CO

bond	length (Å)
C1=C2	1.336
C2-C3	1.475
C3=C4	1.335
C4-C5	1.515
C5-C6	1.464
C6#N7	1.156
C2-C8	1.506
C8-O9	1.414
C1-H10	1.082
C1-H11	1.081
C3-H12	1.084
C4-H13	1.081
C5-H14	1.089
C5-H15	1.090
C8-H16	1.093
C8-H17	1.091
O9-H18	0.963

angle	value (degrees)
C1-C2-C3	122.0
C1-C2-C8	121.5
C3-C2-C8	116.5
C2-C3-C4	125.8
C3-C4-C5	125.5
C4-C5-C6	112.2
C5-C6-N7	178.2
C2-C8-O9	112.7